**Bonds broken and formed, computed (isolated molecules, 298.15 K, bond dissociation enthalpies in kJ/mol, from a machine-learned potential, ±2 kJ/mol)**

COCC(=O)OC(C)=O + ClCl -> COC(Cl)C(=O)OC(C)=O + Cl: ΔH -118.9 kJ/mol
  broken: C-H in COCC(=O)OC(C)=O 359.7, Cl-Cl in ClCl 242.0
  formed: C-Cl in COC(Cl)C(=O)OC(C)=O 289.5, H-Cl in Cl 431.1